Conformers, computed (gas phase, atoms numbered as in the SMILES, hydrogens last, machine-learned potential, ±0.4 kJ/mol):

CC(C)(C)CC(=O)c1ccc(C(F)(F)F)cc1:

conformer: shape | relative energy (kJ/mol)
- 1: C1-C2-C5-C6 -61°; C2-C5-C6-O7 0°; C5-C6-C8-C9 -179°; C10-C11-C12-F13 -44° | 0.00
- 2: C1-C2-C5-C6 -60°; C2-C5-C6-O7 -82°; C5-C6-C8-C9 -175°; C10-C11-C12-F13 -72° | 0.91
- 3: C1-C2-C5-C6 178°; C2-C5-C6-O7 82°; C5-C6-C8-C9 -9°; C10-C11-C12-F13 89° | 0.95

c1ccc(CSSC[C@H]2CO2)cc1:

- 1: C3-C4-C5-S6 104°; C4-C5-S6-S7 -60°; C5-S6-S7-C8 89°; S6-S7-C8-C9 66°; S7-C8-C9-C10 92° | 0.00
- 2: C3-C4-C5-S6 -103°; C4-C5-S6-S7 62°; C5-S6-S7-C8 -89°; S6-S7-C8-C9 -68°; S7-C8-C9-C10 -146° | 1.18
- 3: C3-C4-C5-S6 -67°; C4-C5-S6-S7 -49°; C5-S6-S7-C8 -85°; S6-S7-C8-C9 91°; S7-C8-C9-C10 -150° | 1.33
- 4: C3-C4-C5-S6 -75°; C4-C5-S6-S7 -57°; C5-S6-S7-C8 90°; S6-S7-C8-C9 175°; S7-C8-C9-C10 89° | 1.93
- 5: C3-C4-C5-S6 72°; C4-C5-S6-S7 66°; C5-S6-S7-C8 -104°; S6-S7-C8-C9 87°; S7-C8-C9-C10 90° | 2.18

O=C(/C=C/[SiH3])Cc1ccc([N+](=O)[O-])cc1:

- 1: O1-C2-C3-C4 179°; O1-C2-C6-C7 -97°; C2-C6-C7-C8 -126°; C9-C10-N11-O12 0° | 0.00
- 2: O1-C2-C3-C4 177°; O1-C2-C6-C7 -96°; C2-C6-C7-C8 -123°; C9-C10-N11-O12 2° | 0.06
- 3: O1-C2-C3-C4 -2°; O1-C2-C6-C7 -107°; C2-C6-C7-C8 -115°; C9-C10-N11-O12 179° | 0.49
- 4: O1-C2-C3-C4 180°; O1-C2-C6-C7 0°; C2-C6-C7-C8 -90°; C9-C10-N11-O12 0° | 2.18
- 5: O1-C2-C3-C4 0°; O1-C2-C6-C7 1°; C2-C6-C7-C8 90°; C9-C10-N11-O12 0° | 2.44

O=C(/C=C\[SiH3])Cc1ccc([N+](=O)[O-])cc1:

- 1: O1-C2-C3-C4 1°; O1-C2-C6-C7 111°; C2-C6-C7-C8 -63°; C9-C10-N11-O12 -1° | 0.00
- 2: O1-C2-C3-C4 0°; O1-C2-C6-C7 -107°; C2-C6-C7-C8 61°; C9-C10-N11-O12 -1° | 0.00
- 3: O1-C2-C3-C4 -2°; O1-C2-C6-C7 109°; C2-C6-C7-C8 113°; C9-C10-N11-O12 -178° | 0.04
- 4: O1-C2-C3-C4 2°; O1-C2-C6-C7 110°; C2-C6-C7-C8 -60°; C9-C10-N11-O12 179° | 0.05
- 5: O1-C2-C3-C4 0°; O1-C2-C6-C7 -1°; C2-C6-C7-C8 -89°; C9-C10-N11-O12 0° | 1.72

CO[C@]12CN[C@H]3CCO[C@]31C[C@](C)(OCc1ocnc1P(C)C)O2:

- 1: C1-O2-C3-C4 -80°; C11-C12-O14-C15 179°; C12-O14-C15-C16 162°; O14-C15-C16-O17 64°; N19-C20-P21-C22 -49° | 0.00
- 2: C1-O2-C3-C4 -82°; C11-C12-O14-C15 179°; C12-O14-C15-C16 170°; O14-C15-C16-O17 -70°; N19-C20-P21-C22 52° | 1.13
- 3: C1-O2-C3-C4 -82°; C11-C12-O14-C15 -178°; C12-O14-C15-C16 -101°; O14-C15-C16-O17 -59°; N19-C20-P21-C22 -50° | 3.62
- 4: C1-O2-C3-C4 -84°; C11-C12-O14-C15 67°; C12-O14-C15-C16 -166°; O14-C15-C16-O17 70°; N19-C20-P21-C22 -55° | 14.09
- 5: C1-O2-C3-C4 -73°; C11-C12-O14-C15 -178°; C12-O14-C15-C16 170°; O14-C15-C16-O17 166°; N19-C20-P21-C22 -1° | 20.43

CO[C@]12CN[C@H]3CCO[C@]31C[C@@](C)(OCc1ocnc1P(C)C)O2:

- 1: C1-O2-C3-C4 -76°; C11-C12-O14-C15 164°; C12-O14-C15-C16 -87°; O14-C15-C16-O17 -62°; N19-C20-P21-C22 -47° | 0.00
- 2: C1-O2-C3-C4 -76°; C11-C12-O14-C15 168°; C12-O14-C15-C16 -168°; O14-C15-C16-O17 -84°; N19-C20-P21-C22 68° | 2.26
- 3: C1-O2-C3-C4 -76°; C11-C12-O14-C15 179°; C12-O14-C15-C16 -69°; O14-C15-C16-O17 -60°; N19-C20-P21-C22 49° | 3.57
- 4: C1-O2-C3-C4 -76°; C11-C12-O14-C15 -180°; C12-O14-C15-C16 -68°; O14-C15-C16-O17 -60°; N19-C20-P21-C22 49° | 3.66
- 5: C1-O2-C3-C4 -75°; C11-C12-O14-C15 52°; C12-O14-C15-C16 -106°; O14-C15-C16-O17 -42°; N19-C20-P21-C22 -41° | 4.56